**Calculated reaction enthalpies from bond strengths (gas phase, 298.15 K, bond dissociation enthalpies in kcal/mol, machine-learned potential, ±0.5 kcal/mol)**

CC(C)(C)NC(=O)NCl + chlorine (ClCl) -> O=C(NCl)NCl + CC(C)(C)Cl; broken N-C in CC(C)(C)NC(=O)NCl 94.3, Cl-Cl in chlorine (ClCl) 57.8; formed N-Cl in O=C(NCl)NCl 60.7, C-Cl in CC(C)(C)Cl 85.4; ΔH 152.1 - 146.1 = 6.0 kcal/mol

CC(=O)N=CNC(C)=O + hydrogen bromide (Br) -> CC(=O)N=CBr + acetamide (CC(N)=O); broken C-N in CC(=O)N=CNC(C)=O 107.9, Br-H in hydrogen bromide (Br) 87.2; formed C-Br in CC(=O)N=CBr 71.7, N-H in acetamide (CC(N)=O) 111.6; ΔH 195.1 - 183.3 = 11.8 kcal/mol

CCc1cncc(O)c1 + hydrogen peroxide (OO) -> OCc1cncc(O)c1 + methanol (CO); broken C-C in CCc1cncc(O)c1 77.9, O-O in hydrogen peroxide (OO) 50.1; formed C-O in OCc1cncc(O)c1 81.2, C-O in methanol (CO) 91.8; ΔH 128.0 - 173.0 = -45.0 kcal/mol

C#CCCC(=C=O)c1ccncc1 + methane (C) -> CCCC(=C=O)c1ccncc1 + acetylene (C#C); broken C-C in C#CCCC(=C=O)c1ccncc1 125.4, C-H in methane (C) 104.7; formed C-C in CCCC(=C=O)c1ccncc1 90.0, C-H in acetylene (C#C) 133.2; ΔH 230.1 - 223.2 = 6.9 kcal/mol

O=CCCc1cccc(Br)c1 + hydrogen sulfide (S) -> Sc1cccc(Br)c1 + propanal (CCC=O); broken C-C in O=CCCc1cccc(Br)c1 102.9, S-H in hydrogen sulfide (S) 90.9; formed C-S in Sc1cccc(Br)c1 87.5, C-H in propanal (CCC=O) 101.7; ΔH 193.8 - 189.2 = 4.6 kcal/mol

CC(C)C(C)(C)CO + hydrogen chloride (Cl) -> chloromethane (CCl) + CC(C)C(C)CO; broken C-C in CC(C)C(C)(C)CO 86.2, Cl-H in hydrogen chloride (Cl) 103.0; formed C-Cl in chloromethane (CCl) 83.6, C-H in CC(C)C(C)CO 96.8; ΔH 189.2 - 180.4 = 8.8 kcal/mol